## Bond lengths and angles (computed, gas phase, atoms numbered as in the SMILES, hydrogens last)

### CO[C@]12CCS[C@H]1[C@@H](S(=O)(=O)N[C@@H](c1cnno1)C(F)(F)F)SC2

bond: length (Å)
- C1-O2: 1.414
- O2-C3: 1.414
- C3-C4: 1.527
- C4-C5: 1.519
- C5-S6: 1.822
- S6-C7: 1.832
- C7-C8: 1.547
- C8-S9: 1.790
- S9=O10: 1.429
- S9=O11: 1.426
- S9-N12: 1.637
- N12-C13: 1.446
- C13-C14: 1.494
- C14:C15: 1.352
- C15:N16: 1.377
- N16:N17: 1.250
- N17:O18: 1.442
- C13-C19: 1.527
- C19-F20: 1.335
- C19-F21: 1.331
- C19-F22: 1.332
- C8-S23: 1.813
- S23-C24: 1.801
- C7-C3: 1.538
- O18:C14: 1.332
- C24-C3: 1.529

angle: value (degrees)
- C1-O2-C3: 116.0
- O2-C3-C4: 112.7
- O2-C3-C7: 104.6
- O2-C3-C24: 113.1
- C4-C3-C7: 107.9
- C4-C3-C24: 112.2
- C7-C3-C24: 105.6
- C3-C4-C5: 107.0
- C4-C5-S6: 105.9
- C5-S6-C7: 94.6
- S6-C7-C8: 118.5
- S6-C7-C3: 106.7
- C8-C7-C3: 107.8
- C7-C8-S9: 116.6

### CO[C@]12CNCCN[C@H]1CC[C@@H](N)[C@H]2P(C)C

bond: length (Å)
- C1-O2: 1.408
- O2-C3: 1.440
- C3-C4: 1.551
- C4-N5: 1.462
- N5-C6: 1.463
- C6-C7: 1.515
- C7-N8: 1.459
- N8-C9: 1.467
- C9-C10: 1.533
- C10-C11: 1.519
- C11-C12: 1.530
- C12-N13: 1.463
- C12-C14: 1.534
- C14-P15: 1.875
- P15-C16: 1.838
- P15-C17: 1.841
- C9-C3: 1.545
- C14-C3: 1.553

angle: value (degrees)
- C1-O2-C3: 118.5
- O2-C3-C4: 101.1
- O2-C3-C9: 110.8
- O2-C3-C14: 107.5
- C4-C3-C9: 114.0
- C4-C3-C14: 113.4
- C9-C3-C14: 109.4
- C3-C4-N5: 116.3
- C4-N5-C6: 112.9
- N5-C6-C7: 112.4
- C6-C7-N8: 112.2
- C7-N8-C9: 116.8
- N8-C9-C10: 114.9
- N8-C9-C3: 111.2

### CO[C@]12CO[C@H]1[C@H](C(F)(F)F)CSC2

bond: length (Å)
- C1-O2: 1.415
- O2-C3: 1.395
- C3-C4: 1.542
- C4-O5: 1.447
- O5-C6: 1.441
- C6-C7: 1.516
- C7-C8: 1.511
- C8-F9: 1.341
- C8-F10: 1.339
- C8-F11: 1.334
- C7-C12: 1.528
- C12-S13: 1.818
- S13-C14: 1.811
- C6-C3: 1.532
- C14-C3: 1.517

angle: value (degrees)
- C1-O2-C3: 114.3
- O2-C3-C4: 118.3
- O2-C3-C6: 111.8
- O2-C3-C14: 115.2
- C4-C3-C6: 83.9
- C4-C3-C14: 112.3
- C6-C3-C14: 111.1
- C3-C4-O5: 90.1
- C4-O5-C6: 90.8
- O5-C6-C7: 115.7
- O5-C6-C3: 90.8
- C7-C6-C3: 116.4
- C6-C7-C8: 111.5
- C6-C7-C12: 107.9

### CO[C@]12CO[C@@H]1[C@@H](C(F)(F)F)CSC2

bond: length (Å)
- C1-O2: 1.412
- O2-C3: 1.410
- C3-C4: 1.543
- C4-O5: 1.457
- O5-C6: 1.437
- C6-C7: 1.505
- C7-C8: 1.510
- C8-F9: 1.341
- C8-F10: 1.332
- C8-F11: 1.342
- C7-C12: 1.543
- C12-S13: 1.825
- S13-C14: 1.825
- C6-C3: 1.519
- C14-C3: 1.510

angle: value (degrees)
- C1-O2-C3: 113.6
- O2-C3-C4: 108.5
- O2-C3-C6: 107.9
- O2-C3-C14: 112.8
- C4-C3-C6: 82.5
- C4-C3-C14: 128.8
- C6-C3-C14: 111.2
- C3-C4-O5: 89.3
- C4-O5-C6: 88.4
- O5-C6-C7: 125.2
- O5-C6-C3: 91.0
- C7-C6-C3: 112.7
- C6-C7-C8: 113.2
- C6-C7-C12: 103.8